# Conformers, computed (gas phase, atoms numbered as in the SMILES, hydrogens last, from a machine-learned potential, ±0.1 kcal/mol)

## ON1CC[C@H](C2CC2)C1

conformer,shape,relative energy (kcal/mol)
1,H10-O1-N2-C3 -125°; C4-C5-C6-C7 157°,0.00
2,H10-O1-N2-C3 125°; C4-C5-C6-C7 86°,0.02
3,H10-O1-N2-C3 124°; C4-C5-C6-C7 154°,0.04
4,H10-O1-N2-C3 125°; C4-C5-C6-C7 -37°,0.74
5,H10-O1-N2-C3 -124°; C4-C5-C6-C7 -36°,0.80

## COC(=O)[C@H](NCO)C(=O)O

conformer,shape,relative energy (kcal/mol)
1,C1-O2-C3-O4 2°; O2-C3-C5-N6 -176°; C3-C5-N6-C7 85°; C5-N6-C7-O8 -48°; N6-C7-O8-H19 -52°,0.00
2,C1-O2-C3-O4 0°; O2-C3-C5-N6 -3°; C3-C5-N6-C7 99°; C5-N6-C7-O8 -69°; N6-C7-O8-H19 -44°; hydrogen bond N6-H···O10 2.11 Å; hydrogen bond O11-H···O4 1.79 Å,1.24
3,C1-O2-C3-O4 0°; O2-C3-C5-N6 163°; C3-C5-N6-C7 73°; C5-N6-C7-O8 -88°; N6-C7-O8-H19 47°; hydrogen bond O8-H···O4 1.92 Å,1.28
4,C1-O2-C3-O4 0°; O2-C3-C5-N6 -119°; C3-C5-N6-C7 167°; C5-N6-C7-O8 -74°; N6-C7-O8-H19 -53°,1.40
5,C1-O2-C3-O4 -3°; O2-C3-C5-N6 -89°; C3-C5-N6-C7 159°; C5-N6-C7-O8 76°; N6-C7-O8-H19 -66°; hydrogen bond O8-H···O10 2.01 Å; hydrogen bond O11-H···O4 1.76 Å,1.44

## CO[C@](O)(Br)Cc1ccc(Cl)cc1

conformer,shape,relative energy (kcal/mol)
1,C1-O2-C3-O4 51°; O2-C3-O4-H17 -87°; O2-C3-C6-C7 55°; C3-C6-C7-C8 -79°,0.00
2,C1-O2-C3-O4 -177°; O2-C3-O4-H17 -41°; O2-C3-C6-C7 -50°; C3-C6-C7-C8 -59°,0.04
3,C1-O2-C3-O4 -177°; O2-C3-O4-H17 -46°; O2-C3-C6-C7 -176°; C3-C6-C7-C8 -103°,0.33
4,C1-O2-C3-O4 48°; O2-C3-O4-H17 77°; O2-C3-C6-C7 -71°; C3-C6-C7-C8 81°,0.35
5,C1-O2-C3-O4 56°; O2-C3-O4-H17 63°; O2-C3-C6-C7 60°; C3-C6-C7-C8 -78°,2.24

## N#CCCC(=N)OCc1ccc([N+](=O)[O-])cc1

conformer,shape,relative energy (kcal/mol)
1,C2-C3-C4-C5 54°; C3-C4-C5-N6 -144°; C4-C5-O7-C8 -174°; C5-O7-C8-C9 164°; O7-C8-C9-C10 -60°,0.00
2,C2-C3-C4-C5 -67°; C3-C4-C5-N6 -101°; C4-C5-O7-C8 -173°; C5-O7-C8-C9 77°; O7-C8-C9-C10 -123°,0.34
3,C2-C3-C4-C5 179°; C3-C4-C5-N6 -117°; C4-C5-O7-C8 -176°; C5-O7-C8-C9 81°; O7-C8-C9-C10 71°,0.39

## C=CC[C@H]1CC[C@H](CCl)C1=O

conformer,shape,relative energy (kcal/mol)
1,C1-C2-C3-C4 -118°; C2-C3-C4-C5 66°; C6-C7-C8-Cl9 -57°,0.00
2,C1-C2-C3-C4 115°; C2-C3-C4-C5 -61°; C6-C7-C8-Cl9 -57°,0.04
3,C1-C2-C3-C4 -117°; C2-C3-C4-C5 64°; C6-C7-C8-Cl9 65°,0.20
4,C1-C2-C3-C4 117°; C2-C3-C4-C5 63°; C6-C7-C8-Cl9 -57°,0.47
5,C1-C2-C3-C4 -101°; C2-C3-C4-C5 -54°; C6-C7-C8-Cl9 -57°,0.57

## C=C[C@H]1CCCN[C@H]2[C@H]1CCN[C@H]2C

conformer,shape,relative energy (kcal/mol)
1,C1-C2-C3-C4 110°; N7 on C8 equatorial; C3 on C9 equatorial; C14 on C13 axial,0.00
2,C1-C2-C3-C4 -126°; N7 on C8 equatorial; C3 on C9 equatorial; C14 on C13 axial,2.46
3,C1-C2-C3-C4 -9°,2.98
4,C1-C2-C3-C4 128°; N7 on C8 equatorial; C3 on C9 equatorial; C14 on C13 axial,3.45
5,C1-C2-C3-C4 -6°; N7 on C8 equatorial; C3 on C9 equatorial; C14 on C13 axial,3.68